Calculated positions (Å), displacements from the relaxed shape (Å), forces (kJ/mol/Å, ±0.9) and work on the way back, half of force times distance (kJ/mol), distorted molecules. Atoms in the order of the SMILES, hydrogens last

**C=CC[C@H](OC(C)=O)SC**

atom  x (Å)   y (Å)   z (Å)   dx (Å)  dy (Å)  dz (Å)  Fx (kJ/mol/Å)  Fy (kJ/mol/Å)  Fz (kJ/mol/Å)  work (kJ/mol)
C1    2.600   0.784   0.284   0.000   0.000   0.000   -1.0           0.9            0.2            0.0
C2    2.516   -0.499  0.632   0.000   0.000   0.000   2.0            1.5            -1.3           0.0
C3    1.426   -1.461  0.261   0.000   0.000   0.000   -3.5           -8.1           -0.8           0.0
C4    0.207   -0.830  -0.378  0.000   0.000   0.000   -18.2          17.9           -7.9           0.0
O5    -0.458  -0.046  0.626   0.000   0.000   0.000   1.3            -4.6           0.6            0.0
C6    -0.845  1.201   0.291   0.000   0.000   0.000   -1.7           2.9            -3.1           0.0
C7    -1.520  1.866   1.451   0.000   0.000   0.000   0.3            0.8            2.6            0.0
O8    -0.669  1.698   -0.793  0.000   0.000   0.000   0.3            1.0            1.5            0.0
S9    -0.878  -2.135  -0.976  0.000   0.000   0.000   63.7           -119.4         87.8           0.0
C10   -2.224  -1.260  -1.634  -0.089  -0.129  0.149   351.0          355.6          -391.4         67.7
H11   3.447   1.378   0.595   0.000   0.000   0.000   -0.3           0.0            0.0            0.0
H12   1.847   1.280   -0.313  0.000   0.000   0.000   0.5            -0.3           -0.3           0.0
H13   3.313   -0.926  1.232   0.000   0.000   0.000   -2.5           -0.3           -1.3           0.0
H14   1.827   -2.206  -0.431  0.000   0.000   0.000   0.4            -1.3           -0.1           0.0
H15   1.103   -2.010  1.149   0.000   0.000   0.000   -0.7           0.9            -1.3           0.0
H16   0.464   -0.177  -1.208  0.000   0.000   0.000   -0.8           3.5            -3.8           0.0
H17   -2.415  1.308   1.719   0.000   0.000   0.000   0.7            -0.2           0.1            0.0
H18   -0.856  1.858   2.313   0.000   0.000   0.000   -0.5           -0.1           -0.7           0.0
H19   -1.780  2.884   1.183   0.000   0.000   0.000   -0.3           -0.3           -0.4           0.0
H20   -2.826  -1.823  -2.258  0.000   0.000   0.000   -135.3         -139.0         -53.4          0.0
H21   -2.679  -0.531  -1.057  0.000   0.000   0.000   -117.8         74.1           152.1          0.0
H22   -1.692  -0.486  -2.537  0.000   0.000   0.000   -137.4         -185.7         221.0          0.0

Sum of the work: 67.7 kJ/mol. Energy above the relaxed shape: 82.9 kJ/mol

**COCC[C@H](CO)S(C)(=O)=O**

atom  x (Å)   y (Å)   z (Å)   dx (Å)  dy (Å)  dz (Å)  Fx (kJ/mol/Å)  Fy (kJ/mol/Å)  Fz (kJ/mol/Å)  work (kJ/mol)
C1    0.833   1.584   2.962   0.028   -0.033  -0.015  -124.3         148.7          179.9          5.5
O2    0.207   1.325   1.731   -0.058  0.144   -0.018  -37.9          -337.6         118.5          24.3
C3    -0.295  -0.121  1.871   -0.021  0.007   0.029   388.5          318.1          -815.4         14.8
C4    -0.838  -0.513  0.473   -0.017  0.029   -0.019  -72.9          -67.4          -40.2          0.0
C5    0.314   -1.044  -0.540  0.057   -0.111  -0.023  -355.8         772.2          43.4           53.5
C6    1.266   0.188   -0.726  -0.055  0.053   0.062   229.6          -83.8          -281.3         17.3
O7    0.703   1.548   -0.963  -0.071  0.129   0.030   439.7          -533.8         -1065.6        66.0
S8    -0.429  -1.396  -2.071  0.049   0.145   -0.035  -388.3         -809.9         475.3          76.5
C9    -1.183  -0.180  -2.737  0.076   -0.032  0.051   -295.3         615.5          -334.9         29.6
O10   0.551   -1.840  -2.931  -0.049  0.114   -0.040  341.8          -107.8         -273.3         9.1
O11   -1.511  -2.398  -1.683  -0.012  0.085   -0.010  234.5          235.3          -94.8          -9.1
H12   1.109   2.615   2.892   -0.070  -0.011  0.064   51.3           69.6           3.7            2.1
H13   0.033   1.628   3.853   -0.005  0.001   0.097   169.0          -73.2          -161.4         8.3
H14   1.759   1.017   3.206   0.134   0.048   -0.090  -87.9          -14.0          -24.1          5.1
H15   -0.960  -0.161  2.524   0.116   -0.028  -0.062  -581.7         14.1           546.3          50.9
H16   0.463   -0.764  2.146   -0.041  0.059   -0.037  203.9          -104.8         47.9           8.2
H17   -1.524  -1.367  0.628   -0.036  0.026   0.002   23.6           33.8           -14.0          0.0
H18   -1.510  0.317   -0.016  -0.089  0.035   -0.121  155.7          -132.3         101.2          15.4
H19   0.774   -1.845  -0.168  0.007   -0.004  0.008   179.2          -320.2         104.6          -1.7
H20   2.084   0.087   0.053   0.068   -0.056  -0.002  -106.7         89.1           -66.4          6.1
H21   1.771   -0.047  -1.738  -0.108  0.088   -0.056  -29.0          50.4           159.2          0.7
H22   0.470   1.689   -0.200  -0.056  -0.051  -0.081  -413.0         339.2          1225.2         46.7
H23   -1.745  -0.460  -3.679  -0.098  0.060   0.054   139.7          -35.3          70.9           6.0
H24   -0.488  0.687   -2.926  0.036   0.051   0.016   -74.8          -85.4          5.6            3.5
H25   -2.052  0.176   -2.208  0.019   -0.022  -0.054  10.9           19.7           90.0           2.5

Sum of the work: 441.1 kJ/mol. Energy above the relaxed shape: 418.6 kJ/mol

**O=C([SiH3])C(=O)C(F)(F)F**

atom  x (Å)   y (Å)   z (Å)   dx (Å)  dy (Å)  dz (Å)  Fx (kJ/mol/Å)  Fy (kJ/mol/Å)  Fz (kJ/mol/Å)  work (kJ/mol)
O1    -1.478  -1.004  0.252   -0.015  -0.016  -0.019  158.0          71.8           -67.6          1.1
C2    -0.453  -0.531  -0.259  0.017   -0.001  -0.011  -169.6         -43.1          105.2          2.0
Si3   0.209   -1.046  -1.962  0.001   0.028   0.009   22.6           -60.1          -45.4          1.0
C4    0.359   0.563   0.462   0.018   0.004   -0.007  -318.2         -180.2         146.8          3.7
O5    1.314   0.983   -0.041  -0.017  -0.025  0.005   322.8          156.5          -161.9         5.1
C6    -0.106  1.032   1.851   0.036   -0.020  0.002   -159.3         107.1          -11.3          3.9
F7    -1.382  1.562   1.758   -0.018  -0.006  0.013   135.0          -65.8          -0.7           1.0
F8    0.676   1.992   2.300   0.007   0.010   -0.024  17.2           3.1            10.6           0.1
F9    -0.134  0.045   2.717   0.040   0.007   0.008   3.9            -28.9          16.5           0.0
H10   -0.755  -2.097  -2.423  -0.033  0.008   0.029   37.0           38.1           7.0            0.4
H11   0.220   0.146   -2.848  -0.001  0.047   0.011   1.1            -22.0          12.4           0.4
H12   1.591   -1.613  -1.778  0.026   -0.001  0.015   -50.6          23.3           -11.5          0.8

Sum of the work: 19.5 kJ/mol. Energy above the relaxed shape: 19.2 kJ/mol